**Bond strengths (computed, gas phase, 298.15 K, some bonds left out, from a machine-learned potential, ±2 kJ/mol)**

COC(C[N+](=O)[O-])(OC)N(C)C:

bond: radicals formed; bond dissociation enthalpy (kJ/mol)
- C-N: [CH2]C(OC)(OC)N(C)C + O=[N+][O-]; 251.0
- C-O: [CH3] + COC([O])(C[N+](=O)[O-])N(C)C; 331.6
- C-N: CO[C](C[N+](=O)[O-])OC + C[N]C; 331.9
- C-N: C[N]C(C[N+](=O)[O-])(OC)OC + [CH3]; 336.0
- C-C: CO[C](OC)N(C)C + [CH2][N+](=O)[O-]; 350.5
- C-O: C[O] + CO[C](C[N+](=O)[O-])N(C)C; 353.9
- C-H: [CH2]N(C)C(C[N+](=O)[O-])(OC)OC + [H]; 387.1
- C-H: [CH2]OC(C[N+](=O)[O-])(OC)N(C)C + [H]; 408.8
- C-H: COC([CH][N+](=O)[O-])(OC)N(C)C + [H]; 417.1

COC(C[N+](=O)[O-])OC:

- C-N: [CH2]C(OC)OC + O=[N+][O-]; 255.8
- C-O: [CH3] + COC([O])C[N+](=O)[O-]; 353.5
- C-O: C[O] + CO[CH]C[N+](=O)[O-]; 361.5
- C-C: CO[CH]OC + [CH2][N+](=O)[O-]; 368.5
- C-H: CO[C](C[N+](=O)[O-])OC + [H]; 398.2
- C-H: [CH2]OC(C[N+](=O)[O-])OC + [H]; 408.0
- C-H: COC([CH][N+](=O)[O-])OC + [H]; 421.2

COC(C[SiH3])(CC(C)=O)OC:

- C-C: CO[C](C[SiH3])OC + [CH2]C(C)=O; 336.1
- C-O: [CH3] + COC([O])(C[SiH3])CC(C)=O; 345.4
- C-C: CO[C](CC(C)=O)OC + [CH2][SiH3]; 349.7
- C-C: [CH2]C(C[SiH3])(OC)OC + C[C]=O; 351.3
- C-C: COC(C[SiH3])(C[C]=O)OC + [CH3]; 356.2
- C-Si: [CH2]C(CC(C)=O)(OC)OC + [SiH3]; 366.7
- C-O: C[O] + CO[C](C[SiH3])CC(C)=O; 367.5
- Si-H: COC(C[SiH2])(CC(C)=O)OC + [H]; 386.9
- C-H: [CH2]C(=O)CC(C[SiH3])(OC)OC + [H]; 401.8
- C-H: [CH2]OC(C[SiH3])(CC(C)=O)OC + [H]; 402.7
- C-H: COC([CH]C(C)=O)(C[SiH3])OC + [H]; 403.9
- C-H: COC([CH][SiH3])(CC(C)=O)OC + [H]; 410.0

COC(C[SiH3])OC:

- C-O: [CH3] + COC([O])C[SiH3]; 345.3
- C-C: CO[CH]OC + [CH2][SiH3]; 362.9
- C-Si: [CH2]C(OC)OC + [SiH3]; 366.7
- C-O: C[O] + CO[CH]C[SiH3]; 368.9
- Si-H: COC(C[SiH2])OC + [H]; 388.1
- C-H: CO[C](C[SiH3])OC + [H]; 399.2
- C-H: [CH2]OC(C[SiH3])OC + [H]; 405.9
- C-H: COC([CH][SiH3])OC + [H]; 415.2

COC(C[Si](C)(C)C)(OC)N(C)C:

- C-N: C[N]C(C[Si](C)(C)C)(OC)OC + [CH3]; 319.2
- C-N: CO[C](C[Si](C)(C)C)OC + C[N]C; 325.1
- C-O: [CH3] + COC([O])(C[Si](C)(C)C)N(C)C; 328.2
- C-C: CO[C](OC)N(C)C + [CH2][Si](C)(C)C; 340.0
- C-O: C[O] + CO[C](C[Si](C)(C)C)N(C)C; 358.0
- C-Si: [CH2]C(OC)(OC)N(C)C + C[Si](C)C; 375.0
- C-H: [CH2]N(C)C(C[Si](C)(C)C)(OC)OC + [H]; 381.0
- C-Si: COC(C[Si](C)C)(OC)N(C)C + [CH3]; 383.6
- C-H: COC([CH][Si](C)(C)C)(OC)N(C)C + [H]; 394.8
- C-H: [CH2]OC(C[Si](C)(C)C)(OC)N(C)C + [H]; 398.8
- C-H: [CH2][Si](C)(C)CC(OC)(OC)N(C)C + [H]; 418.5

COC(C[Si](C)(C)C)OC:

- C-O: [CH3] + COC([O])C[Si](C)(C)C; 343.0
- C-C: CO[CH]OC + [CH2][Si](C)(C)C; 365.5
- C-O: C[O] + CO[CH]C[Si](C)(C)C; 369.8
- C-Si: [CH2]C(OC)OC + C[Si](C)C; 387.2
- C-Si: COC(C[Si](C)C)OC + [CH3]; 391.3
- C-H: CO[C](C[Si](C)(C)C)OC + [H]; 398.8
- C-H: [CH2]OC(C[Si](C)(C)C)OC + [H]; 404.7
- C-H: COC([CH][Si](C)(C)C)OC + [H]; 411.1
- C-H: [CH2][Si](C)(C)CC(OC)OC + [H]; 423.8

COC(Cc1ccc(C#N)cc1)(OC)S(C)(=O)=O:

- C-S: CO[C](Cc1ccc(C#N)cc1)OC + C[S](=O)=O; 266.0
- C-S: COC(Cc1ccc(C#N)cc1)(OC)[S](=O)=O + [CH3]; 272.4
- C-C: CO[C](OC)S(C)(=O)=O + [CH2]c1ccc(C#N)cc1; 307.0
- C-O: C[O] + CO[C](Cc1ccc(C#N)cc1)S(C)(=O)=O; 351.1
- C-H: COC([CH]c1ccc(C#N)cc1)(OC)S(C)(=O)=O + [H]; 373.8
- C-H: [CH2]OC(Cc1ccc(C#N)cc1)(OC)S(C)(=O)=O + [H]; 411.2
- C-H: [CH2]S(=O)(=O)C(Cc1ccc(C#N)cc1)(OC)OC + [H]; 437.7
- C-C: [CH2]C(OC)(OC)S(C)(=O)=O + N#Cc1cc[c]cc1; 438.1
- C-H: COC(Cc1[c]cc(C#N)cc1)(OC)S(C)(=O)=O + [H]; 471.8
- C-H: COC(Cc1c[c]c(C#N)cc1)(OC)S(C)(=O)=O + [H]; 479.2
- C-C: COC(Cc1cc[c]cc1)(OC)S(C)(=O)=O + [C]#N; 560.0

COC(Cc1ccc(C)cc1)OC:

- C-C: CO[CH]OC + [CH2]c1ccc(C)cc1; 320.4
- C-O: [CH3] + COC([O])Cc1ccc(C)cc1; 345.5
- C-O: C[O] + CO[CH]Cc1ccc(C)cc1; 372.3
- C-H: [CH2]c1ccc(CC(OC)OC)cc1 + [H]; 373.7
- C-H: COC([CH]c1ccc(C)cc1)OC + [H]; 380.5
- C-H: CO[C](Cc1ccc(C)cc1)OC + [H]; 402.6
- C-H: [CH2]OC(Cc1ccc(C)cc1)OC + [H]; 403.9
- C-C: COC(Cc1cc[c]cc1)OC + [CH3]; 431.9
- C-C: [CH2]C(OC)OC + Cc1cc[c]cc1; 435.7
- C-H: COC(Cc1[c]cc(C)cc1)OC + [H]; 470.0
- C-H: COC(Cc1c[c]c(C)cc1)OC + [H]; 470.3